Geometry and vibrations (computed, isolated molecules, Å, at the energy minimum)

CC(C)c1oncc1NC(=O)n1nnnc1C#N, C9H9N7O2:

Vibrational wavenumbers, cm⁻¹: 20, 36, 54, 70, 76, 129, 134, 150, 169, 196, 212, 226, 261, 278, 301, 316, 386, 422, 449, 460, 529, 548, 558, 627, 644, 646, 700, 727, 733, 756, 770, 885, 896, 908, 922, 940, 948, 982, 998, 1086, 1094, 1126, 1141, 1151, 1197, 1208, 1228, 1280, 1296, 1314, 1332, 1377, 1404, 1405, 1426, 1444, 1498, 1498, 1509, 1514, 1517, 1532, 1575, 1690, 1839, 2309, 3044, 3046, 3059, 3124, 3125, 3131, 3141, 3251, 3593
Zero-point energy: 122.3 kcal/mol
Entropy at 298.15 K (vibrations below 60 cm^-1 counted as 60): 542.3 J/(mol K)
Rotational constants (GHz): 0.782, 0.248, 0.215

27
CC(C)c1oncc1NC(=O)n1nnnc1C#N
H 0.8114 -2.2887 -2.5721
N -0.6827 2.7134 2.4113
N -1.1556 0.6378 0.7822
C -0.2591 1.5202 0.3045
H -3.8084 -0.3076 -0.1446
H 1.0762 -0.5624 -2.2740
H 0.5724 -3.2265 1.0880
H -1.5612 0.8255 1.6859
N 0.6997 4.3890 2.2255
C 0.6806 -1.7286 -0.4876
H 2.3349 -1.7365 -1.8700
C -0.7844 -1.4643 -0.4926
C -2.8848 -0.8220 -0.3527
O 0.3395 1.5021 -0.7345
C 1.2599 -1.5645 -1.8931
N -0.0301 2.6007 1.2388
H 1.1246 -0.9733 0.1639
C 0.8194 3.6476 1.1463
C 0.9754 -3.1157 0.0824
N -0.2428 3.7760 2.9862
H 2.0516 -3.2753 0.1228
C -1.5634 -0.4818 0.0348
C 1.7109 3.9098 0.0693
H 0.5376 -3.8879 -0.5481
N -2.9069 -1.9246 -1.0489
O -1.5738 -2.3264 -1.1490
N 2.4592 4.1639 -0.7746

CC(C)c1sc([C@@H](Br)Nc2ccncc2)c(B(O)O)c1C(C)C, C16H22BBrN2O2S:

Vibrational wavenumbers, cm⁻¹: 23, 35, 44, 50, 54, 63, 80, 86, 98, 129, 135, 138, 160, 164, 181, 200, 218, 223, 232, 242, 251, 256, 284, 290, 308, 327, 345, 392, 402, 434, 464, 470, 493, 527, 535, 542, 550, 554, 576, 580, 620, 642, 672, 676, 696, 744, 745, 794, 822, 846, 852, 875, 903, 927, 935, 938, 968, 970, 973, 975, 1000, 1006, 1015, 1054, 1084, 1093, 1108, 1113, 1129, 1142, 1145, 1150, 1159, 1202, 1223, 1234, 1249, 1276, 1333, 1340, 1348, 1356, 1364, 1365, 1384, 1394, 1397, 1401, 1406, 1419, 1422, 1427, 1451, 1488, 1492, 1494, 1500, 1506, 1510, 1511, 1518, 1522, 1533, 1567, 1577, 1638, 1647, 3020, 3036, 3038, 3039, 3041, 3083, 3108, 3112, 3114, 3116, 3120, 3122, 3126, 3130, 3139, 3171, 3172, 3190, 3215, 3549, 3831, 3882
Zero-point energy: 229.8 kcal/mol
Entropy at 298.15 K (vibrations below 60 cm^-1 counted as 60): 700.8 J/(mol K)
Rotational constants (GHz): 0.344, 0.115, 0.109

45
CC(C)c1sc([C@@H](Br)Nc2ccncc2)c(B(O)O)c1C(C)C
H 3.8526 1.3995 -0.3165
H 0.3296 5.3313 -0.8365
H 0.2668 3.4351 -2.3730
H 0.7618 4.2826 0.5115
H 3.7257 0.2183 0.9955
H 1.8547 0.3849 2.7055
C 3.5896 1.2663 0.7319
C 0.6182 1.8858 -1.0063
H 2.3618 4.6331 -2.2053
C -3.7045 -3.2525 0.9337
H -5.2731 -4.4798 1.7092
H -2.8167 -3.3147 -2.3333
C -1.1392 -1.6141 -1.1605
O 2.2839 -1.8798 1.1471
H 2.6864 2.9208 -2.4959
H -4.6582 -4.9291 -2.3212
O 0.0991 -1.8128 1.9559
C -4.7146 -4.1915 0.8280
C -3.3420 -3.5112 -1.4113
C -0.3105 -0.4077 -0.8935
C 1.7693 1.4441 2.4617
C -4.3782 -4.4372 -1.3984
C 2.2889 3.6342 -1.7753
H -1.6161 -1.7893 0.8106
C 0.8306 3.3177 -1.4430
H 2.1356 2.8036 0.8804
H 2.4362 1.9821 3.1360
H -1.6706 -1.5372 -2.1028
H -0.8103 4.1073 -0.2636
C 2.1555 1.7228 1.0099
H -3.4732 -2.7997 1.8886
C 0.2427 4.3174 -0.4454
N -5.0702 -4.7905 -0.3148
H 0.4368 -2.5581 2.4606
C 1.1543 1.1508 0.0290
C 0.6230 -0.1882 0.0926
S -0.5202 0.9605 -1.8961
N -2.0044 -1.9242 -0.1128
B 1.0404 -1.3298 1.0882
Br 0.1468 -3.1685 -1.5948
H 4.2911 1.8412 1.3374
H 2.8468 -1.5991 0.4248
C -2.9932 -2.8899 -0.2132
H 0.7462 1.7573 2.6648
H 2.9207 3.6078 -0.8891

CC(C)c1scnc1S(=O)(=O)CC(C)(C)C, C11H19NO2S2:

Vibrational wavenumbers, cm⁻¹: 20, 49, 52, 57, 126, 136, 155, 185, 195, 227, 237, 251, 261, 275, 280, 291, 300, 311, 321, 347, 371, 381, 405, 429, 462, 487, 536, 553, 570, 602, 687, 704, 750, 794, 819, 846, 868, 899, 918, 940, 942, 955, 961, 970, 980, 1054, 1059, 1061, 1143, 1151, 1164, 1185, 1213, 1229, 1255, 1288, 1311, 1315, 1323, 1343, 1355, 1373, 1402, 1405, 1406, 1426, 1429, 1444, 1462, 1487, 1492, 1493, 1497, 1498, 1509, 1512, 1513, 1516, 1529, 1538, 3025, 3030, 3030, 3033, 3033, 3050, 3084, 3100, 3104, 3104, 3105, 3109, 3112, 3114, 3116, 3122, 3131, 3140, 3230
Zero-point energy: 183.1 kcal/mol
Entropy at 298.15 K (vibrations below 60 cm^-1 counted as 60): 561.2 J/(mol K)
Rotational constants (GHz): 0.660, 0.322, 0.294

35
CC(C)c1scnc1S(=O)(=O)CC(C)(C)C
H 3.9075 -1.3117 -0.8416
C 0.8013 3.7591 -0.1079
C -1.4887 2.8819 0.3220
H 1.8368 3.5165 -0.3494
H -1.5745 -1.7905 -0.2581
H -1.8786 3.4476 -0.5252
H -2.0102 -3.9304 0.9233
S 0.0498 0.0720 1.5883
H 1.6432 1.6814 1.2023
H -0.2733 2.2933 -2.0738
C -1.0189 -3.4783 0.9250
N 2.3058 -0.5519 0.2806
C 0.5127 -1.9494 -0.2924
H -0.9624 -2.7810 -2.4802
C 2.8690 -1.3710 -0.5564
H -2.1150 2.0062 0.4749
O -1.3436 -0.1090 1.2881
H -0.2764 -4.2778 0.9310
C 0.0493 1.6742 -1.2360
C 0.5557 1.7445 1.2608
H -0.5983 0.7986 -1.1989
H 1.0707 1.3448 -1.4312
H -0.3840 -4.2380 -1.6608
H -0.9082 -2.8958 1.8375
H 0.7934 4.3537 0.8069
C 0.9818 -0.8808 0.4262
H 0.2981 2.2532 2.1927
H -1.5583 3.5142 1.2087
C -0.8449 -2.5974 -0.3138
C -1.0782 -3.3982 -1.5898
S 1.8342 -2.5773 -1.2039
C -0.0369 2.4891 0.0538
H -2.0873 -3.8072 -1.5865
O 0.5314 -0.2574 2.8969
H 0.3972 4.3730 -0.9133